**Conformers, computed (isolated molecules, atoms numbered as in the SMILES, hydrogens last, ±0.1 kcal/mol)**

CS(=O)(=O)C(F)(F)C[C@H]1[C@H]2CNC[C@H]2[C@H]2CCCN[C@@H]2[C@@H]1SCCl

| conformer | shape | relative energy (kcal/mol) |
| --- | --- | --- |
| 1 | C1-S2-C5-F6 68°; S2-C5-C8-C9 -53°; C5-C8-C9-C10 174°; C20-C21-S22-C23 164°; C21-S22-C23-Cl24 -177°; C8 on C9 axial; C11 on C10 equatorial; C13 on C14 axial; C16 on C15 equatorial; N19 on C20 equatorial; S22 on C21 axial; C14 on C15 equatorial; C21 on C20 equatorial | 0.00 |
| 2 | C1-S2-C5-F6 -66°; S2-C5-C8-C9 53°; C5-C8-C9-C10 61°; C20-C21-S22-C23 88°; C21-S22-C23-Cl24 70° | 2.12 |
| 3 | C1-S2-C5-F6 56°; S2-C5-C8-C9 166°; C5-C8-C9-C10 55°; C20-C21-S22-C23 79°; C21-S22-C23-Cl24 -179° | 2.34 |
| 4 | C1-S2-C5-F6 -59°; S2-C5-C8-C9 161°; C5-C8-C9-C10 50°; C20-C21-S22-C23 72°; C21-S22-C23-Cl24 173° | 5.01 |
| 5 | C1-S2-C5-F6 71°; S2-C5-C8-C9 -76°; C5-C8-C9-C10 -97°; C20-C21-S22-C23 157°; C21-S22-C23-Cl24 84°; C8 on C9 axial; C11 on C10 equatorial; C13 on C14 axial; C16 on C15 equatorial; N19 on C20 equatorial; S22 on C21 axial; C14 on C15 equatorial; C21 on C20 equatorial | 5.74 |

CS(=O)(=O)C(F)(F)C[C@H]1[C@H]2CNC[C@@H]2[C@H]2CCCN[C@@H]2[C@@H]1SCCl

| conformer | shape | relative energy (kcal/mol) |
| --- | --- | --- |
| 1 | C1-S2-C5-F6 59°; S2-C5-C8-C9 -175°; C5-C8-C9-C10 112°; C20-C21-S22-C23 74°; C21-S22-C23-Cl24 57°; C8 on C9 axial; C11 on C10 equatorial; C13 on C14 equatorial; C16 on C15 equatorial; N19 on C20 equatorial; S22 on C21 axial; C14 on C15 equatorial; C21 on C20 equatorial | 0.00 |
| 2 | C1-S2-C5-F6 57°; S2-C5-C8-C9 -175°; C5-C8-C9-C10 110°; C20-C21-S22-C23 149°; C21-S22-C23-Cl24 -71°; C8 on C9 axial; C11 on C10 equatorial; C13 on C14 equatorial; C16 on C15 equatorial; N19 on C20 equatorial; S22 on C21 axial; C14 on C15 equatorial; C21 on C20 equatorial | 0.27 |
| 3 | C1-S2-C5-F6 56°; S2-C5-C8-C9 177°; C5-C8-C9-C10 135°; C20-C21-S22-C23 74°; C21-S22-C23-Cl24 56°; C8 on C9 axial; C11 on C10 equatorial; C13 on C14 equatorial; C16 on C15 equatorial; N19 on C20 equatorial; S22 on C21 axial; C14 on C15 equatorial; C21 on C20 equatorial | 0.28 |
| 4 | C1-S2-C5-F6 -56°; S2-C5-C8-C9 -169°; C5-C8-C9-C10 171°; C20-C21-S22-C23 103°; C21-S22-C23-Cl24 -174°; C8 on C9 axial; C11 on C10 equatorial; C13 on C14 equatorial; C16 on C15 equatorial; N19 on C20 equatorial; S22 on C21 axial; C14 on C15 equatorial; C21 on C20 equatorial | 2.50 |
| 5 | C1-S2-C5-F6 -48°; S2-C5-C8-C9 -179°; C5-C8-C9-C10 120°; C20-C21-S22-C23 160°; C21-S22-C23-Cl24 -68°; C8 on C9 axial; C11 on C10 equatorial; C13 on C14 equatorial; C16 on C15 equatorial; N19 on C20 equatorial; S22 on C21 axial; C14 on C15 equatorial; C21 on C20 equatorial | 3.70 |

CP(C)c1cc(B(O)O)cnn1

| conformer | shape | relative energy (kcal/mol) |
| --- | --- | --- |
| 1 | C1-P2-C4-C5 -134°; C5-C6-B7-O8 -2°; C6-B7-O8-H20 180°; C6-B7-O9-H21 180° | 0.00 |
| 2 | C1-P2-C4-C5 55°; C5-C6-B7-O8 178°; C6-B7-O8-H20 179°; C6-B7-O9-H21 179° | 0.21 |
| 3 | C1-P2-C4-C5 -57°; C5-C6-B7-O8 -178°; C6-B7-O8-H20 -180°; C6-B7-O9-H21 -180° | 2.55 |

CC(=O)ONCC#N

| conformer | shape | relative energy (kcal/mol) |
| --- | --- | --- |
| 1 | C1-C2-O4-N5 178°; C2-O4-N5-C6 -113°; O4-N5-C6-C7 55°; hydrogen bond N5-H···O3 1.97 Å | 0.00 |
| 2 | C1-C2-O4-N5 179°; C2-O4-N5-C6 -89°; O4-N5-C6-C7 -69° | 1.44 |
| 3 | C1-C2-O4-N5 180°; C2-O4-N5-C6 91°; O4-N5-C6-C7 69°; hydrogen bond N5-H···O3 2.06 Å | 1.48 |
| 4 | C1-C2-O4-N5 -180°; C2-O4-N5-C6 91°; O4-N5-C6-C7 -178° | 1.86 |
| 5 | C1-C2-O4-N5 177°; C2-O4-N5-C6 82°; O4-N5-C6-C7 54° | 2.41 |